Distorted molecules: calculated positions (Å), displacements from the relaxed shape (Å), forces (eV/Å, ±0.009) and work on the way back, half of force times distance (eV); atoms in the order of the SMILES, hydrogens last

COC(=O)c1ccc(OC)[nH]1

20
positions, displacements, forces, work
C 3.299 -2.345 -1.008 0.000 0.000 0.000 -0.095 0.148 -0.031 0.000
O 2.095 -1.898 -0.377 0.000 0.000 0.000 -0.194 -0.214 0.297 0.000
C 1.660 -0.705 -0.810 0.000 0.000 0.000 5.693 -1.696 -3.278 0.000
O 2.222 -0.050 -1.662 0.000 0.000 0.000 2.039 0.468 -1.852 0.000
C 0.599 -0.173 -0.342 0.158 0.113 -0.194 -11.605 -2.670 10.590 2.095
C -0.353 -0.853 0.822 0.000 0.000 0.000 1.879 1.788 -2.579 0.000
C -1.430 0.035 1.073 0.000 0.000 0.000 1.244 -1.043 -0.287 0.000
C -1.240 1.117 0.233 0.000 0.000 0.000 0.606 -0.098 -0.395 0.000
O -1.932 2.249 0.032 0.000 0.000 0.000 0.159 -0.069 -0.085 0.000
C -3.097 2.359 0.836 0.000 0.000 0.000 -0.011 -0.034 0.079 0.000
N -0.120 0.925 -0.497 0.000 0.000 0.000 0.711 2.702 -2.293 0.000
H 3.522 -3.305 -0.558 0.000 0.000 0.000 -0.020 -0.012 0.020 0.000
H 3.150 -2.447 -2.080 0.000 0.000 0.000 0.016 -0.009 -0.002 0.000
H 4.106 -1.639 -0.828 0.000 0.000 0.000 0.015 -0.006 -0.005 0.000
H -0.173 -1.802 1.293 0.000 0.000 0.000 0.070 -0.049 -0.022 0.000
H -2.235 -0.099 1.773 0.000 0.000 0.000 0.011 -0.029 0.012 0.000
H -3.785 1.539 0.627 0.000 0.000 0.000 -0.005 0.013 -0.006 0.000
H -2.833 2.354 1.895 0.000 0.000 0.000 -0.015 0.010 -0.030 0.000
H -3.558 3.304 0.576 0.000 0.000 0.000 0.008 0.004 -0.013 0.000
H 0.258 1.546 -1.190 0.000 0.000 0.000 -0.507 0.796 -0.119 0.000

Sum of the work: 2.095 eV. Energy above the relaxed shape: 2.295 eV

NC(=O)[C@@H]1C(=O)OC[C@@H]1[C@@H]1CO1

21
positions, displacements, forces, work
N 0.094 1.909 2.014 0.038 -0.037 0.002 0.502 -1.434 -4.311 -0.032
C 0.224 1.657 0.689 -0.015 0.027 -0.029 4.519 2.147 -1.168 -0.012
O 1.177 2.157 -0.056 0.036 0.092 -0.081 -3.669 -1.764 2.816 0.261
C -0.723 0.708 0.117 0.080 0.005 0.013 -3.005 -1.640 -2.908 0.143
C -1.602 -0.219 0.997 0.023 -0.045 -0.040 1.403 2.815 0.444 0.056
O -1.988 0.067 2.085 -0.007 0.007 -0.076 -0.499 0.112 1.443 0.053
O -1.940 -1.304 0.398 -0.004 0.015 -0.011 -0.751 -2.300 -0.349 0.014
C -1.471 -1.386 -0.911 -0.072 -0.070 0.022 1.912 5.220 -0.479 0.257
C -0.201 -0.363 -0.977 0.055 -0.059 -0.070 -2.631 -0.988 6.150 0.258
C 1.033 -1.018 -0.421 0.024 -0.054 0.011 -3.669 0.892 0.249 0.067
C 2.219 -0.673 -1.021 -0.076 -0.019 0.015 3.361 -0.582 0.527 0.118
O 1.601 -1.904 -1.324 0.006 -0.042 0.053 0.226 -1.578 -0.699 -0.015
H -0.645 1.581 2.485 0.049 0.059 -0.051 -3.295 -1.740 1.773 0.177
H 0.606 2.544 2.455 -0.099 -0.035 0.013 2.864 3.188 1.658 0.187
H -1.571 1.344 -0.406 -0.047 -0.013 -0.006 1.633 -0.978 0.726 0.034
H -2.200 -0.995 -1.582 -0.006 0.028 0.036 -0.734 -0.253 -0.588 0.012
H -1.040 -2.250 -1.160 0.031 0.076 -0.003 0.685 -3.840 -0.665 0.134
H -0.014 0.114 -1.820 0.072 -0.019 0.068 0.607 1.630 -4.102 0.133
H 0.967 -1.278 0.607 -0.027 0.067 0.020 0.192 -0.539 0.823 0.012
H 3.129 -0.775 -0.496 -0.074 0.026 -0.030 0.825 -0.280 0.854 0.047
H 2.359 -0.001 -1.770 0.028 -0.094 0.045 -0.479 1.914 -2.195 0.146

Sum of the work: 2.051 eV. Energy above the relaxed shape: 2.068 eV

C=CCC(=O)OOC(C)=O

18
positions, displacements, forces, work
C 3.726 0.573 -0.682 -0.069 0.006 0.082 4.633 0.406 -4.289 0.334
C 2.695 -0.182 -0.737 0.000 0.000 0.000 -2.804 -1.442 0.768 0.000
C 1.709 -0.148 0.388 0.000 0.000 0.000 -0.391 -0.225 0.025 0.000
C 0.303 0.057 -0.113 0.000 0.000 0.000 0.027 -0.003 0.115 0.000
O -0.161 -0.300 -1.150 0.000 0.000 0.000 -0.009 -0.012 -0.053 0.000
O -0.400 0.719 0.867 0.000 0.000 0.000 -0.018 -0.004 -0.019 0.000
O -1.768 0.869 0.477 0.000 0.000 0.000 -0.009 0.016 0.005 0.000
C -2.446 -0.317 0.660 0.000 0.000 0.000 0.003 -0.019 0.008 0.000
C -3.852 -0.122 0.182 0.000 0.000 0.000 -0.023 -0.001 0.024 0.000
O -1.953 -1.307 1.102 0.000 0.000 0.000 -0.012 0.017 -0.007 0.000
H 4.028 1.254 0.039 0.000 0.000 0.000 0.021 0.998 1.492 0.000
H 4.490 0.510 -1.588 0.000 0.000 0.000 -1.587 0.191 1.976 0.000
H 2.470 -0.857 -1.552 0.000 0.000 0.000 0.160 0.095 -0.027 0.000
H 1.688 -1.106 0.916 0.000 0.000 0.000 -0.026 -0.007 0.017 0.000
H 1.959 0.619 1.118 0.000 0.000 0.000 0.009 -0.006 -0.011 0.000
H -4.189 0.898 0.347 0.000 0.000 0.000 0.008 -0.014 -0.003 0.000
H -4.495 -0.829 0.697 0.000 0.000 0.000 0.019 0.015 -0.016 0.000
H -3.875 -0.327 -0.887 0.000 0.000 0.000 -0.001 -0.003 -0.005 0.000

Sum of the work: 0.334 eV. Energy above the relaxed shape: 0.353 eV